# Electron affinities of radicals (computed, isolated molecules, 298.15 K, machine-learned potential, ±0.6 kcal/mol)

radical,anion,electron affinity (kcal/mol)
[O]C(=O)C1CCN(Cc2ccccc2)CC1,O=C([O-])C1CCN(Cc2ccccc2)CC1,81.1
O=C(O)[C]1CCN(Cc2ccccc2)CC1,O=C(O)[C-]1CCN(Cc2ccccc2)CC1,39.1
CC(=O)[CH][Si](C)(C#Cc1ncco1)CC(C)c1ncncn1,CC(=O)[CH-][Si](C)(C#Cc1ncco1)CC(C)c1ncncn1,64.4